Conformers (calculated, isolated molecules, atoms numbered as in the SMILES, hydrogens last, from a machine-learned potential, ±0.1 kcal/mol):

Cl/C(=C/c1ccc(Cl)cc1)C1CC1:

conformer,shape,energy above the lowest (kcal/mol)
1,C2-C3-C4-C5 139°; Cl1-C2-C11-C12 27°,0.00
2,C2-C3-C4-C5 -35°; Cl1-C2-C11-C12 136°,0.80

C#CCCC(=O)/C=C(/O)C#C:

conformer,shape,energy above the lowest (kcal/mol)
1,C2-C3-C4-C5 180°; C3-C4-C5-O6 0°; C4-C5-C7-C8 -179°; C7-C8-O9-H18 -180°,0.00
2,C2-C3-C4-C5 180°; C3-C4-C5-O6 0°; C4-C5-C7-C8 0°; C7-C8-O9-H18 180°,0.15
3,C2-C3-C4-C5 -180°; C3-C4-C5-O6 1°; C4-C5-C7-C8 0°; C7-C8-O9-H18 0°,0.80
4,C2-C3-C4-C5 66°; C3-C4-C5-O6 75°; C4-C5-C7-C8 -179°; C7-C8-O9-H18 -180°,1.54

CCOc1ncc(S(=O)(=O)c2nnno2)cc1C#N:

conformer,shape,energy above the lowest (kcal/mol)
1,C1-C2-O3-C4 180°; C2-O3-C4-N5 0°; C6-C7-S8-O9 -17°; C7-S8-C11-N12 2°,0.00
2,C1-C2-O3-C4 -179°; C2-O3-C4-N5 1°; C6-C7-S8-O9 159°; C7-S8-C11-N12 2°,0.01
3,C1-C2-O3-C4 81°; C2-O3-C4-N5 3°; C6-C7-S8-O9 159°; C7-S8-C11-N12 4°,0.38
4,C1-C2-O3-C4 83°; C2-O3-C4-N5 0°; C6-C7-S8-O9 -21°; C7-S8-C11-N12 -3°,0.41

C[S@@](=O)[C@@H](NC(N)=O)C(=O)O:

conformer,shape,energy above the lowest (kcal/mol)
1,C1-S2-C4-N5 -73°; S2-C4-N5-C6 -161°; C4-N5-C6-N7 157°; N5-C6-N7-H17 -178°; S2-C4-C9-O10 19°; hydrogen bond N5-H···O3 1.96 Å; hydrogen bond O11-H···O8 1.63 Å,0.00
2,C1-S2-C4-N5 -51°; S2-C4-N5-C6 -96°; C4-N5-C6-N7 26°; N5-C6-N7-H17 172°; S2-C4-C9-O10 -113°; hydrogen bond N7-H···O3 1.96 Å,0.21
3,C1-S2-C4-N5 -177°; S2-C4-N5-C6 -80°; C4-N5-C6-N7 172°; N5-C6-N7-H17 28°; S2-C4-C9-O10 134°; hydrogen bond O11-H···O3 1.68 Å,2.03
4,C1-S2-C4-N5 -57°; S2-C4-N5-C6 -96°; C4-N5-C6-N7 28°; N5-C6-N7-H17 36°; S2-C4-C9-O10 57°; hydrogen bond N7-H···O3 1.95 Å,2.21
5,C1-S2-C4-N5 -74°; S2-C4-N5-C6 -167°; C4-N5-C6-N7 169°; N5-C6-N7-H17 167°; S2-C4-C9-O10 -97°; hydrogen bond N5-H···O3 2.09 Å,3.09

CSCOC=O:

conformer,shape,energy above the lowest (kcal/mol)
1,C1-S2-C3-O4 -70°; S2-C3-O4-C5 -178°; C3-O4-C5-O6 1°,0.00
2,C1-S2-C3-O4 64°; S2-C3-O4-C5 76°; C3-O4-C5-O6 -177°,2.89
3,C1-S2-C3-O4 -180°; S2-C3-O4-C5 179°; C3-O4-C5-O6 0°,3.04
4,C1-S2-C3-O4 -174°; S2-C3-O4-C5 83°; C3-O4-C5-O6 -178°,6.42

C[C@@H]1C=CCOO1:

conformer,shape,energy above the lowest (kcal/mol)
1,differs in other angles,0.00
2,differs in other angles,0.48